## Geometry (calculated, gas phase, Å, at the energy minimum)

37
C16H15N3O2S
H -3.1065 1.2845 -1.1107
C -2.2073 -1.8023 2.1688
C -1.9608 -3.9365 3.9503
H 1.5421 2.7168 0.1698
C 0.0969 1.4995 -0.8779
C -1.6825 -2.6402 4.3721
C -2.3334 -0.7039 1.2621
C 1.3145 2.4207 -0.8533
H 3.9617 3.0843 -0.6213
H 5.5186 0.1636 -3.0497
H 1.0530 -0.2976 -3.6501
H -2.5787 -5.1716 2.3060
N 4.8799 1.6792 -1.8125
C -2.4794 -3.1081 1.7475
C 2.3981 0.6365 -2.3109
N -2.5507 1.3325 -0.2708
C -2.4646 0.2449 0.5269
C 4.6516 0.6213 -2.5929
C -2.3614 -4.1665 2.6381
H -1.8672 -4.7626 4.6405
C 1.0702 -0.0026 -2.6021
C 3.7976 2.2269 -1.2649
H -1.0336 0.3393 -2.3146
C -0.1051 0.9084 -2.2664
N 3.4753 0.0689 -2.8680
O -1.0525 2.8742 0.9925
H -1.6025 -0.5649 3.8137
H -1.3724 -2.4567 5.3907
C 2.5084 1.7501 -1.4809
H -0.1781 1.7243 -2.9874
H 1.0768 3.3331 -1.4073
H 1.0065 -0.9250 -2.0189
S -1.3149 2.4391 -0.3354
O -1.7097 3.3434 -1.3654
H -2.7851 -3.2823 0.7258
H 0.2037 0.7048 -0.1341
C -1.8084 -1.5752 3.4906
SMILES: O=S(=O)(NC#Cc1ccccc1)[C@H]1CCc2ncncc2C1